Deprotonation enthalpies (calculated, gas phase, 298.15 K, machine-learned potential, ±2 kJ/mol):

CC(=O)NC1CC(C(C)=O)CO1

{"ion_formed": "[CH2-]C(=O)C1COC(NC(C)=O)C1", "atom": "C", "deprotonation_enthalpy_kj_per_mol": 1446.3}
{"ion_formed": "CC(=O)[N-]C1CC(C(C)=O)CO1", "atom": "N", "deprotonation_enthalpy_kj_per_mol": 1470.4}
{"ion_formed": "CC(=O)NC1C[C-](C(C)=O)CO1", "atom": "C", "deprotonation_enthalpy_kj_per_mol": 1484.4}
{"ion_formed": "[CH2-]C(=O)NC1CC(C(C)=O)CO1", "atom": "C", "deprotonation_enthalpy_kj_per_mol": 1549.9}

CC(=O)NC1CC(C(C)C)CO1

{"ion_formed": "CC(=O)[N-]C1CC(C(C)C)CO1", "atom": "N", "deprotonation_enthalpy_kj_per_mol": 1484.1}
{"ion_formed": "[CH2-]C(=O)NC1CC(C(C)C)CO1", "atom": "C", "deprotonation_enthalpy_kj_per_mol": 1555.7}

CC(=O)NC1CC(C(F)(F)F)CO1

{"ion_formed": "CC(=O)[N-]C1CC(C(F)(F)F)CO1", "atom": "N", "deprotonation_enthalpy_kj_per_mol": 1454.1}
{"ion_formed": "[CH2-]C(=O)NC1CC(C(F)(F)F)CO1", "atom": "C", "deprotonation_enthalpy_kj_per_mol": 1527.4}

CC(=O)NC1CC(C(N)=O)CO1

{"ion_formed": "CC(=O)NC1CC(C([NH-])=O)CO1", "atom": "N", "deprotonation_enthalpy_kj_per_mol": 1427.5}
{"ion_formed": "CC(=O)[N-]C1CC(C(N)=O)CO1", "atom": "N", "deprotonation_enthalpy_kj_per_mol": 1439.2}
{"ion_formed": "[CH2-]C(=O)NC1CC(C(N)=O)CO1", "atom": "C", "deprotonation_enthalpy_kj_per_mol": 1501.3}
{"ion_formed": "CC(=O)NC1C[C-](C(N)=O)CO1", "atom": "C", "deprotonation_enthalpy_kj_per_mol": 1519.8}

CC(=O)NC1CC(C2CC2)CO1

{"ion_formed": "CC(=O)[N-]C1CC(C2CC2)CO1", "atom": "N", "deprotonation_enthalpy_kj_per_mol": 1485.1}
{"ion_formed": "[CH2-]C(=O)NC1CC(C2CC2)CO1", "atom": "C", "deprotonation_enthalpy_kj_per_mol": 1562.5}

CC(=O)NC1CC(C=O)CO1

{"ion_formed": "CC(=O)NC1C[C-](C=O)CO1", "atom": "C", "deprotonation_enthalpy_kj_per_mol": 1465.8}
{"ion_formed": "CC(=O)[N-]C1CC(C=O)CO1", "atom": "N", "deprotonation_enthalpy_kj_per_mol": 1468.3}
{"ion_formed": "[CH2-]C(=O)NC1CC(C=O)CO1", "atom": "C", "deprotonation_enthalpy_kj_per_mol": 1530.8}

CC(=O)NC1CC(Cl)CO1

{"ion_formed": "CC(=O)[N-]C1CC(Cl)CO1", "atom": "N", "deprotonation_enthalpy_kj_per_mol": 1461.9}
{"ion_formed": "[CH2-]C(=O)NC1CC(Cl)CO1", "atom": "C", "deprotonation_enthalpy_kj_per_mol": 1532.0}

CC(=O)NC1CC(N)CO1

{"ion_formed": "CC(=O)[N-]C1CC(N)CO1", "atom": "N", "deprotonation_enthalpy_kj_per_mol": 1488.6}
{"ion_formed": "[CH2-]C(=O)NC1CC(N)CO1", "atom": "C", "deprotonation_enthalpy_kj_per_mol": 1546.7}
{"ion_formed": "CC(=O)NC1CC([NH-])CO1", "atom": "N", "deprotonation_enthalpy_kj_per_mol": 1574.4}

CC(=O)NC1CC(O)CO1

{"ion_formed": "CC(=O)[N-]C1CC(O)CO1", "atom": "N", "deprotonation_enthalpy_kj_per_mol": 1456.8}
{"ion_formed": "CC(=O)NC1CC([O-])CO1", "atom": "O", "deprotonation_enthalpy_kj_per_mol": 1481.5}
{"ion_formed": "[CH2-]C(=O)NC1CC(O)CO1", "atom": "C", "deprotonation_enthalpy_kj_per_mol": 1523.9}

CC(=O)NC1CC(OC(C)=O)CO1

{"ion_formed": "CC(=O)[N-]C1CC(OC(C)=O)CO1", "atom": "N", "deprotonation_enthalpy_kj_per_mol": 1467.1}
{"ion_formed": "[CH2-]C(=O)OC1COC(NC(C)=O)C1", "atom": "C", "deprotonation_enthalpy_kj_per_mol": 1488.2}
{"ion_formed": "[CH2-]C(=O)NC1CC(OC(C)=O)CO1", "atom": "C", "deprotonation_enthalpy_kj_per_mol": 1555.1}

CC(=O)NC1CC([N+](=O)[O-])CO1

{"ion_formed": "CC(=O)[N-]C1CC([N+](=O)[O-])CO1", "atom": "N", "deprotonation_enthalpy_kj_per_mol": 1444.9}
{"ion_formed": "CC(=O)NC1C[C-]([N+](=O)[O-])CO1", "atom": "C", "deprotonation_enthalpy_kj_per_mol": 1448.8}
{"ion_formed": "[CH2-]C(=O)NC1CC([N+](=O)[O-])CO1", "atom": "C", "deprotonation_enthalpy_kj_per_mol": 1516.3}

CC(=O)NC1CC(c2ccccc2)CO1

{"ion_formed": "CC(=O)[N-]C1CC(c2ccccc2)CO1", "atom": "N", "deprotonation_enthalpy_kj_per_mol": 1474.8}
{"ion_formed": "[CH2-]C(=O)NC1CC(c2ccccc2)CO1", "atom": "C", "deprotonation_enthalpy_kj_per_mol": 1539.7}